Conformers of N#C/C=C/C=C\C=O (calculated, gas phase, atoms numbered as in the SMILES, hydrogens last, from a machine-learned potential, ±0.004 eV):

| conformer | shape | ΔE (eV) |
| --- | --- | --- |
| 1 | C3-C4-C5-C6 180°; C5-C6-C7-O8 -179° | 0.000 |
| 2 | C3-C4-C5-C6 44°; C5-C6-C7-O8 -171° | 0.136 |
| 3 | C3-C4-C5-C6 -19°; C5-C6-C7-O8 18° | 0.185 |